Geometry (computed, gas phase, Å, at the energy minimum)

**CC(C#N)=[N+]=[N-], C3H3N3**

9
CC(C#N)=[N+]=[N-]
N -1.9120 -1.5367 1.2946
H 1.2881 1.2549 -0.3630
H 1.2490 0.5244 1.2433
H -0.0012 1.6784 0.7650
N 0.1212 -0.9234 -2.4635
C -0.1955 -0.2585 -0.1349
C 0.6337 0.8673 0.4138
C -1.1455 -0.9779 0.6248
N -0.0379 -0.6286 -1.3801

Rotational constants (GHz): 5.852, 2.994, 2.006

**CC(C)=[N+]=[N-], C3H6N2**

11
CC(C)=[N+]=[N-]
N -2.0239 -1.5455 0.9835
H -0.1551 1.0245 -1.6796
C 0.7106 0.5101 1.0678
H 0.9041 -0.3831 -1.7106
C -0.2160 -0.1641 0.1046
N -1.1740 -0.8952 0.5697
H 1.7406 0.1847 0.9095
H 0.4387 0.2840 2.0962
H -0.8380 -0.5875 -1.9021
H 0.6842 1.5939 0.9395
C -0.0711 -0.0215 -1.3785

Rotational constants (GHz): 8.203, 4.303, 2.925

**CC(CC(=O)O)=[N+]=[N-], C4H6N2O2**

14
CC(CC(=O)O)=[N+]=[N-]
H 0.7529 -1.2698 -1.1858
O -0.7435 1.4218 -1.2369
C 0.0205 -0.7734 -0.5487
N 3.0783 0.1750 0.6078
C -0.7192 0.2330 -1.4043
H -0.6986 -1.5427 -0.2576
H -0.7480 1.2211 1.4736
H -1.8157 0.3148 -2.9136
C 0.6644 -0.1688 0.6531
O -1.3730 -0.3809 -2.4115
H 0.5364 0.7395 2.5859
N 1.9439 0.0254 0.6184
H -0.7735 -0.3816 2.2215
C -0.1249 0.3867 1.7981

Rotational constants (GHz): 3.748, 1.237, 1.125

**CC(O)=[N+]=[N-], C2H4N2O**

9
CC(O)=[N+]=[N-]
C 0.2117 -1.0820 -0.0176
O -0.9861 0.8347 1.0273
N 0.3610 1.8759 -1.7955
N 0.1216 1.1611 -0.9297
H 0.8610 -1.2762 -0.8683
C -0.0964 0.3713 0.0762
H 0.7188 -1.4257 0.8836
H -0.4894 1.2080 1.7590
H -0.7022 -1.6670 -0.1350

Rotational constants (GHz): 9.017, 4.377, 3.033

**CN(C)CC=[N+]=[N-], C4H9N3**

16
CN(C)CC=[N+]=[N-]
H -0.4911 0.8685 -1.6348
N 2.4878 -2.1225 -1.4287
C -1.6993 0.8455 0.5780
N -0.2773 0.6124 0.4031
C 0.1939 -0.3575 1.3747
H 1.2660 -0.5040 1.2644
H -0.4791 -0.8276 -1.1453
H -0.0008 0.0126 2.3791
C 1.4396 0.0723 -1.2760
H -1.8857 1.2194 1.5829
N 2.0120 -1.0892 -1.3512
C -0.0172 0.1568 -0.9576
H -2.2944 -0.0707 0.4351
H 2.0923 0.9250 -1.3478
H -0.3052 -1.3334 1.2608
H -2.0415 1.5922 -0.1366

Rotational constants (GHz): 6.488, 1.438, 1.285